# Geometry and vibrations, computed (isolated molecules, Å, at the energy minimum)

## COC(=O)C[C@H](C1CCC1)[C@H]1CS[C@H]2CNCC[C@H]12, C15H25NO2S

44
C15H25NO2S
C 0.1755 -1.0085 -0.6392
O 1.8202 -0.1010 -2.9849
C -2.0079 0.3641 -0.5474
H 0.5289 -2.3782 -2.2669
N 0.4027 3.1954 2.7727
C -0.9927 2.2959 0.9598
H -0.5004 1.4546 -5.3636
H 1.0995 0.6604 -5.3890
C 0.0189 -1.4271 -2.1079
H -0.6330 0.3612 1.7425
C 1.2416 1.3067 1.3239
H -1.5275 3.8652 2.3659
H 0.9051 -1.6291 1.9927
H -1.4337 2.2484 3.0587
H 0.7629 1.9159 -4.1874
C -0.4795 0.3593 -0.3963
H -1.3780 -2.3282 0.0829
H 0.7906 3.9416 2.2088
H -0.0734 1.0520 -1.1443
H -2.4546 -0.5153 -0.0871
H 0.0650 -4.2509 -0.5236
C -0.0239 -2.1551 1.7699
H 1.6851 1.9460 0.5538
H 0.9380 1.3149 3.4508
H 1.8466 0.3992 1.3771
C 0.4453 -3.4898 0.1545
H 1.0147 -4.1077 2.2578
S -2.6347 1.8466 0.3275
C 0.2101 -3.6761 1.6680
H -0.8037 -1.8026 2.4418
C 0.6583 -0.4202 -3.0235
O -0.2243 0.1140 -3.8849
C 1.2648 2.0200 2.6809
H -1.0308 -1.5527 -2.3703
C -0.3135 -2.1430 0.2470
H 2.2790 2.3246 2.9364
C -0.9682 2.9304 2.3426
H -2.3147 0.4085 -1.5900
C -0.2016 0.9969 0.9609
H -0.7080 -4.2292 1.8591
C 0.3292 1.1018 -4.7624
H 1.5013 -3.3139 -0.0597
H 1.2493 -0.8876 -0.4616
H -0.5282 2.9924 0.2542

Frequencies (harmonic, cm-1): 15, 25, 41, 61, 68, 86, 110, 137, 141, 149, 167, 171, 191, 240, 267, 298, 311, 318, 347, 370, 389, 435, 440, 453, 494, 529, 552, 601, 637, 657, 741, 756, 761, 791, 795, 808, 841, 869, 901, 907, 917, 927, 944, 944, 962, 967, 990, 998, 1006, 1016, 1050, 1067, 1072, 1100, 1106, 1120, 1127, 1137, 1160, 1170, 1185, 1187, 1194, 1197, 1208, 1220, 1234, 1240, 1256, 1260, 1266, 1268, 1275, 1282, 1289, 1293, 1308, 1320, 1336, 1345, 1357, 1367, 1377, 1382, 1384, 1392, 1413, 1423, 1475, 1481, 1482, 1488, 1490, 1490, 1496, 1497, 1499, 1502, 1507, 1517, 1790, 2993, 3007, 3015, 3023, 3023, 3029, 3038, 3042, 3048, 3056, 3059, 3065, 3069, 3069, 3074, 3093, 3097, 3111, 3114, 3116, 3123, 3132, 3147, 3180, 3515
Zero-point energy: 244.3 kcal/mol
Entropy at 298.15 K (vibrations below 60 cm^-1 counted as 60): 595.1 J/(mol K)
Rotational constants (GHz): 0.366, 0.266, 0.202

## COC(=O)C[C@H](C1CCC1)[C@H]1CS[C@H]2CNCC[C@@H]12, C15H25NO2S

44
C15H25NO2S
C 1.6246 0.5840 -1.3101
C 1.1183 0.6095 1.1298
H 1.5271 1.6196 1.1102
N -4.5112 -0.8575 0.7267
H -2.0157 -1.5428 -0.2918
C -3.1510 1.1062 -0.0516
H 0.4897 -0.8902 -0.2582
C 1.6160 -0.0567 -2.7213
H 3.1001 -0.9267 -0.7497
H 4.5911 -1.2021 2.0932
C -1.8732 0.4650 0.4933
H 1.6405 1.6749 -1.4140
C 3.1553 0.0171 -2.7095
C -4.4273 0.5871 0.6115
C -1.3370 0.4670 -1.8976
C -2.0244 -1.0452 0.6813
H -3.0969 2.1885 0.0862
H 1.0843 0.4510 -3.5223
H 1.2771 -1.0923 -2.6653
H -0.6586 1.9236 -0.4855
H -3.3162 -0.9928 2.4087
H -0.9017 1.0735 -2.6861
C -3.3293 -1.3938 1.3906
H -5.3032 0.9536 0.0758
H 3.7985 0.7057 -0.6392
H 3.5036 0.9610 -3.1262
C 4.1487 -0.5625 2.8526
H 3.6944 -1.1842 3.6197
H -1.6722 0.9212 1.4679
C 0.5973 0.1987 -0.2524
H -3.4364 -2.4747 1.4745
C 2.1468 -0.3449 1.6759
C -0.7745 0.8330 -0.5165
O 2.0597 -1.5468 1.6332
H 4.8941 0.0963 3.2826
H -4.4727 1.0040 1.6222
S -3.1321 0.7666 -1.8445
C 3.0846 0.0790 -1.1709
H 3.7105 -0.8007 -3.1619
H -4.5761 -1.2547 -0.2041
H 0.3084 0.6011 1.8611
H -1.1741 -1.4357 1.2456
O 3.1667 0.2989 2.2650
H -1.1533 -0.5818 -2.1291

Frequencies (harmonic, cm-1): 25, 30, 41, 63, 89, 106, 123, 136, 154, 162, 166, 173, 207, 224, 261, 278, 282, 307, 346, 374, 390, 412, 480, 504, 526, 535, 608, 618, 646, 660, 724, 734, 772, 786, 795, 806, 830, 871, 899, 912, 915, 934, 939, 945, 958, 965, 971, 1000, 1016, 1030, 1037, 1051, 1073, 1092, 1106, 1115, 1121, 1138, 1155, 1161, 1176, 1185, 1192, 1206, 1218, 1222, 1229, 1247, 1252, 1263, 1264, 1274, 1277, 1282, 1291, 1297, 1298, 1317, 1328, 1339, 1349, 1361, 1374, 1383, 1397, 1400, 1410, 1412, 1472, 1480, 1482, 1483, 1486, 1493, 1496, 1498, 1501, 1507, 1507, 1521, 1788, 2995, 3010, 3018, 3020, 3021, 3028, 3041, 3044, 3052, 3057, 3058, 3064, 3065, 3067, 3075, 3085, 3091, 3108, 3114, 3118, 3132, 3137, 3146, 3178, 3500
Zero-point energy: 244.4 kcal/mol
Entropy at 298.15 K (vibrations below 60 cm^-1 counted as 60): 588.9 J/(mol K)
Rotational constants (GHz): 0.533, 0.210, 0.165

## CCOc1ncccc1CCCc1ccncn1, C14H17N3O

35
C14H17N3O
C 1.0524 -0.0057 -0.8012
H 0.3275 -1.9931 -0.4022
H 2.4482 -1.1774 3.5292
N 0.6531 0.5377 2.9160
O 1.5399 -1.1832 1.6739
H 3.4398 -2.9347 2.0356
C 0.7024 0.6591 0.4988
H 0.4592 -1.5961 -2.1129
H 0.9794 0.7358 -1.5992
H -3.2418 3.1022 -2.7380
C -1.6662 0.1699 -2.2018
H -0.0777 2.4482 -0.3544
C 2.5196 -3.1253 2.5844
H -1.6650 -0.5310 -0.1955
C 0.0783 1.7526 2.9387
C 0.1210 1.9105 0.5642
N -2.2337 2.0096 -4.1635
H -0.1527 2.1434 3.9208
C -0.2033 2.4775 1.8005
H -0.6563 3.4550 1.8693
C 0.9485 0.0271 1.7369
C 1.8246 -1.8301 2.9197
H 2.7676 -3.6594 3.5002
C -2.6696 2.2006 -2.9159
H 2.0890 -0.3433 -0.7670
C -2.4099 1.3048 -1.8914
C -1.3264 -0.8712 -1.1752
H 0.8923 -1.9938 3.4596
H -1.1733 0.7173 -5.3596
C -1.5327 0.8922 -4.3539
C 0.1635 -1.2076 -1.1389
H -1.8868 -1.7767 -1.4169
N -1.2234 -0.0344 -3.4494
H -2.7666 1.4805 -0.8867
H 1.8792 -3.7609 1.9758

Frequencies (harmonic, cm-1): 15, 29, 42, 62, 78, 81, 108, 148, 170, 201, 250, 269, 303, 326, 348, 371, 376, 426, 485, 493, 508, 553, 580, 621, 627, 683, 747, 778, 780, 798, 817, 819, 834, 856, 867, 899, 952, 961, 983, 986, 1000, 1015, 1019, 1024, 1077, 1082, 1093, 1102, 1121, 1147, 1164, 1186, 1187, 1187, 1221, 1231, 1258, 1286, 1293, 1301, 1305, 1335, 1349, 1372, 1385, 1394, 1397, 1422, 1426, 1476, 1479, 1487, 1490, 1495, 1498, 1506, 1509, 1530, 1600, 1630, 1631, 1643, 3042, 3043, 3050, 3059, 3064, 3088, 3092, 3101, 3116, 3131, 3136, 3173, 3174, 3180, 3187, 3203, 3213
Zero-point energy: 183.9 kcal/mol
Entropy at 298.15 K (vibrations below 60 cm^-1 counted as 60): 544.2 J/(mol K)
Rotational constants (GHz): 0.815, 0.236, 0.195

## OC/C=C\c1cccc(CO)c1, C10H12O2

24
C10H12O2
C 1.2902 0.0667 1.0989
C -0.6709 -0.8458 -0.0150
H -1.5326 0.8367 -3.8724
H -0.4564 1.2262 -1.8455
O 2.5804 1.0454 2.9238
C 1.0914 -2.3131 0.7649
C 1.8104 -1.2206 1.2327
H -0.7029 -2.9817 -0.2065
H -3.3712 0.2828 -1.8804
O -1.7728 1.6369 -3.4013
H -1.7710 2.3587 -1.5308
C -0.1422 -2.1284 0.1520
C 0.0541 0.2417 0.4849
H 1.8452 0.8318 3.5023
H -0.3704 1.2360 0.4271
C 2.0603 1.2517 1.6197
H 1.4285 2.1436 1.5840
H 2.7651 -1.3571 1.7215
C -1.9803 -0.6870 -0.6661
H 2.9312 1.4398 0.9930
C -2.3594 0.2982 -1.4915
H 1.4909 -3.3109 0.8791
C -1.5169 1.4176 -2.0194
H -2.7008 -1.4691 -0.4550

Frequencies (harmonic, cm-1): 32, 37, 78, 110, 156, 176, 233, 274, 301, 312, 351, 393, 429, 468, 512, 559, 618, 687, 712, 740, 769, 822, 916, 919, 935, 958, 988, 1000, 1004, 1016, 1066, 1070, 1084, 1112, 1178, 1186, 1208, 1209, 1246, 1268, 1316, 1344, 1368, 1371, 1406, 1419, 1447, 1475, 1508, 1512, 1523, 1629, 1653, 1692, 3023, 3038, 3087, 3091, 3147, 3168, 3174, 3176, 3190, 3204, 3832, 3840
Zero-point energy: 125.5 kcal/mol
Entropy at 298.15 K (vibrations below 60 cm^-1 counted as 60): 452.0 J/(mol K)
Rotational constants (GHz): 1.482, 0.502, 0.406

## CS/C(=C/c1ccc(C#N)cc1)C1CC1, C13H13NS

28
C13H13NS
H -0.8231 0.2638 3.9761
H 1.9779 3.1308 -0.6660
N -2.3289 -4.6271 -3.4325
H 0.1614 1.7547 3.6360
H 1.8447 0.8244 -0.8100
H -1.4686 2.4754 1.9021
C 0.9773 0.4835 -0.2614
H 3.0966 3.8345 0.5208
H 2.0217 -1.4739 -1.7228
C -1.5240 1.4491 2.2335
C -1.8213 -1.7421 -1.5096
H 3.3603 2.1817 -0.0537
C -1.1613 -0.7103 -0.8607
C -0.3765 0.5484 1.8332
H 0.8557 -3.3184 -2.8748
C -1.0943 -2.6911 -2.2304
C -0.5247 1.0123 3.2589
C 2.6036 2.9208 0.1986
C 0.9445 -1.5512 -1.6598
H -1.7343 0.0376 -0.3326
S 1.6093 2.3902 1.5935
C 0.6998 1.0393 0.9363
C 0.2962 -2.5881 -2.3087
H -0.6393 -0.4849 1.6596
C 0.2349 -0.6040 -0.9092
H -2.5132 1.0167 2.2534
C -1.7757 -3.7609 -2.8977
H -2.8988 -1.8115 -1.4723

Frequencies (harmonic, cm-1): 36, 46, 57, 81, 105, 136, 163, 181, 225, 237, 250, 286, 325, 353, 412, 462, 472, 497, 550, 556, 590, 648, 695, 728, 749, 753, 788, 815, 843, 849, 860, 871, 908, 940, 973, 979, 984, 995, 1011, 1039, 1055, 1085, 1130, 1143, 1187, 1197, 1206, 1224, 1234, 1244, 1307, 1333, 1345, 1358, 1415, 1442, 1472, 1473, 1495, 1511, 1543, 1595, 1644, 1654, 2277, 3046, 3136, 3143, 3150, 3155, 3180, 3183, 3186, 3198, 3208, 3212, 3234, 3248
Zero-point energy: 140.5 kcal/mol
Entropy at 298.15 K (vibrations below 60 cm^-1 counted as 60): 507.4 J/(mol K)
Rotational constants (GHz): 1.206, 0.249, 0.215

## C/C(=C\OC(F)(F)F)Cc1ccccc1, C11H11F3O

26
C11H11F3O
H -4.0824 1.6280 -1.4524
H -1.0803 -1.8888 -0.9716
C -2.3900 0.3335 -1.1979
H 0.8133 1.3565 -0.8518
H -1.2106 -1.9295 1.6884
C -0.8731 2.6552 -1.1214
C -0.2587 1.4163 -0.9926
H -0.9913 -0.1876 1.7005
H -2.9836 -0.5713 -1.2265
C -2.2529 2.7372 -1.2882
C 0.3735 -1.2331 0.4415
H -2.7323 3.7005 -1.3869
C 1.6880 -1.4247 0.4535
F 4.4070 -1.7712 0.7786
H 0.3855 -1.2430 -1.6933
O 2.3675 -1.6094 1.6586
C 3.6307 -1.1545 1.6759
H 0.1452 -1.2243 2.5789
F 3.7036 0.1520 1.4133
C -3.0102 1.5735 -1.3256
C -1.0109 0.2415 -1.0328
F 4.1294 -1.3717 2.8771
C -0.3304 -1.0994 -0.8817
H -0.2775 3.5568 -1.0905
H 2.2989 -1.5037 -0.4339
C -0.4584 -1.1386 1.6808

Frequencies (harmonic, cm-1): 14, 22, 34, 57, 89, 121, 137, 226, 247, 265, 294, 371, 410, 419, 448, 468, 486, 537, 616, 625, 628, 657, 695, 712, 761, 809, 849, 860, 861, 906, 923, 940, 988, 1006, 1019, 1040, 1050, 1063, 1101, 1147, 1173, 1199, 1202, 1211, 1226, 1244, 1275, 1316, 1321, 1345, 1368, 1390, 1429, 1478, 1489, 1495, 1498, 1533, 1634, 1653, 1749, 3031, 3038, 3078, 3098, 3155, 3170, 3171, 3187, 3196, 3208, 3210
Zero-point energy: 125.3 kcal/mol
Entropy at 298.15 K (vibrations below 60 cm^-1 counted as 60): 498.6 J/(mol K)
Rotational constants (GHz): 1.440, 0.249, 0.233